Computed positions (bohr), relaxed molecules. Atoms in no particular order

atom,x (bohr),y (bohr),z (bohr)
C1,-5.866,2.050,-3.065
H2,-7.102,0.477,-8.994
H3,8.387,-5.928,4.753
H4,-7.745,2.724,-2.615
C5,-2.777,0.749,-6.088
H6,-6.560,3.746,-8.753
C7,-5.218,1.607,-5.576
C8,-0.636,-0.637,2.733
H9,3.328,1.787,-1.651
O10,8.088,-4.129,4.719
C11,-1.700,0.801,-1.641
H12,-4.682,2.053,0.806
H13,6.382,1.042,1.774
C14,4.413,0.566,2.049
H15,-2.233,0.367,-8.024
O16,5.343,-5.306,7.722
C17,5.497,-0.929,6.453
H18,-2.594,-1.152,3.003
C19,3.628,-0.430,4.355
C20,1.085,-1.032,4.674
C21,0.138,0.373,0.420
H22,0.820,-0.353,-4.607
C23,6.259,-3.672,6.434
H24,-8.970,2.330,-6.947
C25,-4.140,1.656,-1.126
C26,-7.069,2.061,-7.679
H27,4.653,-0.535,8.284
C28,2.691,0.967,0.109
C29,-1.045,0.355,-4.161
H30,7.171,0.238,6.202
H31,0.454,-1.842,6.444

Bonds of each atom but hydrogen, with their lengths:
C1: H4 2.046, C7 2.631, C25 2.626
C5: C7 2.638, H15 2.047, C29 2.621
C7: C1 2.631, C5 2.638, C26 2.838
C8: H18 2.043, C20 2.624, C21 2.640
O10: H3 1.824, C23 2.549
C11: C21 2.794, C25 2.636, C29 2.642
C14: H13 2.044, C19 2.632, C28 2.625
O16: C23 2.273
C17: C19 2.854, C23 2.847, H27 2.054, H30 2.056
C19: C14 2.632, C17 2.854, C20 2.633
C20: C8 2.624, C19 2.633, H31 2.046
C21: C8 2.640, C11 2.794, C28 2.640
C23: O10 2.549, O16 2.273, C17 2.847
C25: C1 2.626, C11 2.636, H12 2.045
C26: H2 2.059, H6 2.062, C7 2.838, H24 2.055
C28: H9 2.043, C14 2.625, C21 2.640
C29: C5 2.621, C11 2.642, H22 2.044

Double bond: O16=C23
Aromatic bonds: C1:C7, C1:C25, C5:C7, C5:C29, C8:C20, C8:C21, C11:C25, C11:C29, C14:C19, C14:C28, C19:C20, C21:C28

SMILES: Cc1ccc(-c2ccc(CC(=O)O)cc2)cc1

Atoms in the order of the SMILES: C26, C7, C5, C29, C11, C21, C28, C14, C19, C17, C23, O16, O10, C20, C8, C25, C1

---

atom,x (bohr),y (bohr),z (bohr)
C1,5.585,3.485,1.287
C2,5.125,0.916,0.918
O3,-2.585,-6.727,-1.838
C4,-6.645,-4.300,0.554
F5,8.359,6.771,2.441
O6,-4.294,-6.293,-5.539
C7,1.185,4.356,0.633
C8,-2.776,-1.389,-0.144
H9,-5.407,-5.505,1.638
H10,3.976,7.198,1.414
C11,2.701,0.079,0.417
H12,2.380,-1.911,0.102
H13,-3.246,2.503,-0.629
H14,-6.657,-0.408,-0.963
N15,-4.208,-5.904,-3.265
C16,-1.921,0.992,-0.213
H17,6.671,-0.418,1.017
H18,-8.582,-4.184,1.178
H19,-1.526,-2.939,0.308
F20,9.317,2.998,3.642
C21,-6.199,-4.293,-2.224
C22,3.619,5.210,1.135
H23,-7.717,-4.095,-3.563
C24,8.240,4.337,1.782
H25,-0.349,5.701,0.520
C26,-5.440,-2.020,-0.635
F27,9.710,4.045,-0.261
C28,0.683,1.790,0.283

Bonds of each atom but hydrogen, with their lengths:
C1: C2 2.636, C22 2.620, C24 2.832
C2: C1 2.636, C11 2.613, H17 2.044
O3: N15 2.313
C4: H9 2.040, H18 2.038, C21 2.814, C26 2.840
F5: C24 2.524
O6: N15 2.309
C7: C22 2.628, H25 2.043, C28 2.638
C8: C16 2.531, H19 2.042, C26 2.781
C11: C2 2.613, H12 2.040, C28 2.649
N15: O3 2.313, O6 2.309, C21 2.765
C16: C8 2.531, H13 2.052, C28 2.768
F20: C24 2.532
C21: C4 2.814, N15 2.765, H23 2.034, C26 2.875
C22: C1 2.620, C7 2.628, H10 2.039
C24: C1 2.832, F5 2.524, F20 2.532, F27 2.534
C26: C4 2.840, C8 2.781, H14 2.046, C21 2.875
F27: C24 2.534
C28: C7 2.638, C11 2.649, C16 2.768

Double bonds: O3=N15, C8=C16
Aromatic bonds: C1:C2, C1:C22, C2:C11, C7:C22, C7:C28, C11:C28

C8=C16 E: C26 and C28 on opposite sides

SMILES: O=[N+]([O-])[C@H]1C[C@H]1/C=C/c1ccc(C(F)(F)F)cc1

Atoms in the order of the SMILES: O3, N15, O6, C21, C4, C26, C8, C16, C28, C7, C22, C1, C24, F20, F5, F27, C2, C11

---

atom,x (bohr),y (bohr),z (bohr)
H1,-4.808,4.092,-0.592
H2,-5.417,-3.637,3.511
H3,-3.723,-3.223,6.536
C4,8.793,-0.098,-4.870
C5,-3.145,-0.381,3.808
C6,4.371,0.230,-3.795
C7,-4.669,3.385,1.343
H8,2.348,-5.443,-1.372
C9,6.670,-3.565,-2.834
C10,4.399,-2.202,-2.751
H11,-4.983,-0.532,0.232
C12,2.203,-3.411,-1.592
H13,-3.319,4.583,2.344
H14,6.479,3.141,-5.645
C15,0.071,-2.368,-0.686
H16,2.639,1.309,-3.844
C17,-3.647,0.674,1.245
C18,8.845,-2.526,-3.867
H19,-9.544,4.895,5.506
H20,6.717,-5.457,-2.058
C21,6.547,1.264,-4.841
H22,-6.218,5.957,5.588
H23,-8.703,2.425,1.738
S24,-0.748,0.824,-0.626
H25,10.480,0.719,-5.678
H26,10.575,-3.611,-3.893
C27,-7.198,3.515,2.601
C28,-7.681,4.859,4.673
H29,-1.866,0.707,4.986
C30,-4.141,-2.529,4.663
H31,-1.325,-3.596,0.169

Bonds of each atom but hydrogen, with their lengths:
C4: C18 2.628, C21 2.627, H25 2.041
C5: C17 2.817, H29 2.051, C30 2.517
C6: C10 2.647, H16 2.041, C21 2.626
C7: H1 2.065, H13 2.064, C17 2.899, C27 2.828
C9: C10 2.650, C18 2.622, H20 2.045
C10: C6 2.647, C9 2.650, C12 2.762
C12: H8 2.049, C10 2.762, C15 2.540
C15: C12 2.540, S24 3.296, H31 2.046
C17: C5 2.817, C7 2.899, H11 2.065, S24 3.454
C18: C4 2.628, C9 2.622, H26 2.042
C21: C4 2.627, C6 2.626, H14 2.043
S24: C15 3.296, C17 3.454
C27: C7 2.828, H23 2.049, C28 2.517
C28: H19 2.041, H22 2.045, C27 2.517
C30: H2 2.045, H3 2.041, C5 2.517

Double bonds: C5=C30, C12=C15, C27=C28
Aromatic bonds: C4:C18, C4:C21, C6:C10, C6:C21, C9:C10, C9:C18

C17 [C@H]: H11, C5, S24 anticlockwise seen from C7
C15=C12 Z: S24 and C10 on the same side

SMILES: C=CC[C@H](C=C)S/C=C\c1ccccc1

Atoms in the order of the SMILES: C28, C27, C7, C17, C5, C30, S24, C15, C12, C10, C6, C21, C4, C18, C9

---

atom,x (bohr),y (bohr),z (bohr)
H1,1.935,-7.054,3.354
O2,-2.943,-4.871,-4.006
H3,-2.291,-2.262,-5.365
C4,1.240,3.047,-0.140
H5,1.535,7.829,-5.627
H6,-0.380,-1.712,0.706
C7,-1.025,-2.018,-1.197
H8,-0.286,3.602,-6.312
C9,1.460,6.486,-4.085
H10,-1.123,-7.961,-0.427
C11,2.272,5.414,0.257
H12,3.957,10.496,-2.836
H13,4.525,9.750,0.180
C14,0.239,-5.029,6.608
C15,-2.157,-4.383,-1.844
C16,-2.022,-3.896,7.115
C17,-2.415,-6.455,0.138
H18,1.172,1.738,1.426
C19,2.400,7.171,-1.715
C20,0.302,2.351,-2.510
C21,-0.798,-0.147,-2.980
N22,3.335,9.584,-1.290
O23,-1.600,-0.504,-5.324
C24,-1.866,-5.720,2.806
C25,0.431,4.114,-4.472
H26,-4.319,-7.220,-0.069
C27,0.323,-6.076,4.132
H28,1.773,-5.128,7.948
H29,-2.612,-2.974,8.831
H30,2.981,5.922,2.107
S31,-4.042,-4.100,4.596

Bonds of each atom but hydrogen, with their lengths:
O2: C15 2.352
C4: C11 2.613, H18 2.042, C20 2.642
C7: H6 2.033, C15 2.701, C21 2.594
C9: H5 2.046, C19 2.640, C25 2.614
C11: C4 2.613, C19 2.644, H30 2.045
C14: C16 2.579, C27 2.690, H28 2.039
C15: O2 2.352, C7 2.701, C17 2.879
C16: C14 2.579, H29 2.035, S31 3.235
C17: H10 2.063, C15 2.879, C24 2.821, H26 2.062
C19: C9 2.640, C11 2.644, N22 2.622
C20: C4 2.642, C21 2.770, C25 2.641
C21: C7 2.594, C20 2.770, O23 2.503
N22: H12 1.900, H13 1.899, C19 2.622
O23: H3 1.889, C21 2.503
C24: C17 2.821, C27 2.584, S31 3.250
C25: H8 2.040, C9 2.614, C20 2.641
C27: H1 2.040, C14 2.690, C24 2.584
S31: C16 3.235, C24 3.250

Double bonds: O2=C15, C7=C21
Aromatic bonds: C4:C11, C4:C20, C9:C19, C9:C25, C11:C19, C14:C16, C14:C27, C16:S31, C20:C25, C24:C27, C24:S31

C21=C7 Z: O23 and C15 on the same side

SMILES: Nc1ccc(/C(O)=C/C(=O)Cc2cccs2)cc1

Atoms in the order of the SMILES: N22, C19, C9, C25, C20, C21, O23, C7, C15, O2, C17, C24, C27, C14, C16, S31, C4, C11

---

atom,x (bohr),y (bohr),z (bohr)
C1,-0.537,1.152,0.345
H2,0.250,5.153,-4.868
C3,1.682,-2.673,-1.277
H4,2.386,-1.602,-2.887
H5,-3.532,0.185,2.802
H6,-0.088,-3.569,-1.839
H7,1.811,-3.953,3.735
H8,-1.366,-3.541,2.850
C9,-0.696,3.882,-3.585
Cl10,-3.757,3.223,-4.497
C11,1.246,-0.977,1.024
C12,-2.819,1.467,1.383
C13,0.455,2.921,-1.560
H14,0.073,-1.373,4.939
C15,0.384,-2.541,3.275
H16,3.060,-0.100,1.507
H17,-4.017,3.026,0.842
H18,3.045,-4.152,-0.839
H19,2.420,3.473,-1.347

Bonds of each atom but hydrogen, with their lengths:
C1: C11 2.859, C12 2.527, C13 2.783
C3: H4 2.058, H6 2.062, C11 2.892, H18 2.058
C9: H2 2.039, Cl10 3.261, C13 2.520
Cl10: C9 3.261
C11: C1 2.859, C3 2.892, C15 2.873, H16 2.072
C12: C1 2.527, H5 2.041, H17 2.039
C13: C1 2.783, C9 2.520, H19 2.052
C15: H7 2.060, H8 2.060, C11 2.873, H14 2.057

Double bonds: C1=C12, C9=C13

C13=C9 Z: C1 and Cl10 on the same side

SMILES: C=C(/C=C\Cl)C(C)C

Atoms in the order of the SMILES: C12, C1, C13, C9, Cl10, C11, C15, C3

---

atom,x (bohr),y (bohr),z (bohr)
H1,1.258,-4.355,-7.116
H2,0.976,0.762,6.768
C3,0.303,1.354,1.608
H4,-1.440,-5.286,-5.396
C5,2.089,4.021,-1.730
C6,0.482,-0.084,-2.870
C7,-0.785,-0.812,2.347
H8,-1.696,-2.950,-7.759
C9,0.035,-1.726,-4.392
C10,-1.040,0.357,6.613
H11,-2.059,2.106,6.218
H12,0.716,2.850,2.935
H13,2.595,4.364,-3.674
C14,0.994,1.835,-1.023
H15,-1.196,-2.304,1.012
H16,-1.721,-0.464,8.362
C17,-0.489,-3.682,-6.263
O18,-1.500,-1.461,4.705
H19,2.480,5.477,-0.350

Bonds of each atom but hydrogen, with their lengths:
C3: C7 2.534, H12 2.042, C14 2.762
C5: H13 2.038, C14 2.545, H19 2.044
C6: C9 2.283, C14 2.712
C7: C3 2.534, H15 2.044, O18 2.548
C9: C6 2.283, C17 2.757
C10: H2 2.062, H11 2.062, H16 2.049, O18 2.675
C14: C3 2.762, C5 2.545, C6 2.712
C17: H1 2.057, H4 2.056, H8 2.057, C9 2.757
O18: C7 2.548, C10 2.675

Double bonds: C3=C7, C5=C14
Triple bond: C6#C9

C3=C7 E: C14 and O18 on opposite sides

SMILES: C=C(C#CC)/C=C/OC

Atoms in the order of the SMILES: C5, C14, C6, C9, C17, C3, C7, O18, C10

---

atom,x (bohr),y (bohr),z (bohr)
H1,0.604,7.021,5.310
C2,-1.607,-2.657,-2.495
H3,0.289,1.778,-3.738
O4,-1.644,-5.779,0.734
H5,-0.935,-2.266,-4.400
C6,0.908,6.705,3.312
C7,-0.425,-5.098,-1.559
C8,0.185,4.422,2.238
H9,2.044,5.866,-3.682
C10,1.692,6.033,-1.674
H11,-1.560,-8.316,3.594
H12,-1.940,-2.524,1.935
C13,0.581,4.032,-0.346
H14,3.213,9.781,-1.445
C15,2.348,8.235,-0.419
H16,-0.603,-9.546,0.618
O17,-1.593,-0.746,1.658
C18,-1.032,-0.438,-0.823
N19,1.982,8.612,2.050
H20,-3.651,-2.934,-2.589
C21,-0.065,1.734,-1.725
H22,1.464,-7.534,2.349
H23,-0.677,-6.608,-2.949
C24,-0.510,-7.912,1.879
H25,-0.675,2.985,3.393
H26,1.602,-4.848,-1.223

Bonds of each atom but hydrogen, with their lengths:
C2: H5 2.058, C7 2.869, C18 2.837, H20 2.065
O4: C7 2.685, C24 2.673
C6: H1 2.046, C8 2.625, N19 2.526
C7: C2 2.869, O4 2.685, H23 2.068, H26 2.070
C8: C6 2.625, C13 2.643, H25 2.034
C10: H9 2.045, C13 2.646, C15 2.618
C13: C8 2.643, C10 2.646, C21 2.757
C15: C10 2.618, H14 2.047, N19 2.524
O17: H12 1.833, C18 2.562
C18: C2 2.837, O17 2.562, C21 2.543
N19: C6 2.526, C15 2.524
C21: H3 2.044, C13 2.757, C18 2.543
C24: O4 2.673, H11 2.051, H16 2.066, H22 2.064

Double bond: C18=C21
Aromatic bonds: C6:C8, C6:N19, C8:C13, C10:C13, C10:C15, C15:N19

C18=C21 Z: O17 and C13 on the same side

SMILES: COCC/C(O)=C/c1ccncc1

Atoms in the order of the SMILES: C24, O4, C7, C2, C18, O17, C21, C13, C10, C15, N19, C6, C8